# Reaction thermochemistry, computed (gas phase, 298.15 K, ±2 kJ/mol)

{"reaction": "COCC(C#N)CBr → C=C(C#N)COC + hydrogen bromide, Br", "reaction_enthalpy_kj_per_mol": 61, "gibbs_energy_of_reaction_kj_per_mol": 16}
{"reaction": "COCC(C#N)CBr + water, O → COCC(CBr)C(N)=O", "reaction_enthalpy_kj_per_mol": -85, "gibbs_energy_of_reaction_kj_per_mol": -36}